# Computed bond strengths (gas phase, 298.15 K, some bonds left out, ±2 kJ/mol)

## CC(=O)Nc1ccnc(F)n1

{"bond": "C-C", "radicals_formed": "methyl radical, [CH3] + O=[C]Nc1ccnc(F)n1", "bond_dissociation_enthalpy_kj_per_mol": 375.9}
{"bond": "C-N", "radicals_formed": "acetyl radical, C[C]=O + [NH]c1ccnc(F)n1", "bond_dissociation_enthalpy_kj_per_mol": 383.9}
{"bond": "C-N", "radicals_formed": "CC([NH])=O + Fc1n[c]ccn1", "bond_dissociation_enthalpy_kj_per_mol": 473.9}
{"bond": "C-F", "radicals_formed": "CC(=O)Nc1ccn[c]n1 + fluorine atom, [F]", "bond_dissociation_enthalpy_kj_per_mol": 542.2}
{"bond": "C-H", "radicals_formed": "[CH2]C(=O)Nc1ccnc(F)n1 + hydrogen atom, [H]", "bond_dissociation_enthalpy_kj_per_mol": 410.1}
{"bond": "N-H", "radicals_formed": "CC(=O)[N]c1ccnc(F)n1 + hydrogen atom, [H]", "bond_dissociation_enthalpy_kj_per_mol": 459.3}
{"bond": "C-H", "radicals_formed": "CC(=O)Nc1[c]cnc(F)n1 + hydrogen atom, [H]", "bond_dissociation_enthalpy_kj_per_mol": 487.9}
{"bond": "C-H", "radicals_formed": "CC(=O)Nc1c[c]nc(F)n1 + hydrogen atom, [H]", "bond_dissociation_enthalpy_kj_per_mol": 456.0}

## CC(=O)Nc1ccnc(NC(C)=O)n1

{"bond": "C-C", "radicals_formed": "methyl radical, [CH3] + CC(=O)Nc1nccc(N[C]=O)n1", "bond_dissociation_enthalpy_kj_per_mol": 374.2}
{"bond": "C-N", "radicals_formed": "acetyl radical, C[C]=O + CC(=O)Nc1nccc([NH])n1", "bond_dissociation_enthalpy_kj_per_mol": 381.1}
{"bond": "C-N", "radicals_formed": "CC([NH])=O + CC(=O)Nc1n[c]ccn1", "bond_dissociation_enthalpy_kj_per_mol": 468.6}
{"bond": "C-N", "radicals_formed": "CC(=O)Nc1ccn[c]n1 + CC([NH])=O", "bond_dissociation_enthalpy_kj_per_mol": 471.5}
{"bond": "C-N", "radicals_formed": "CC(=O)Nc1ccnc([NH])n1 + acetyl radical, C[C]=O", "bond_dissociation_enthalpy_kj_per_mol": 383.3}
{"bond": "C-C", "radicals_formed": "CC(=O)Nc1ccnc(N[C]=O)n1 + methyl radical, [CH3]", "bond_dissociation_enthalpy_kj_per_mol": 368.4}
{"bond": "C-H", "radicals_formed": "[CH2]C(=O)Nc1ccnc(NC(C)=O)n1 + hydrogen atom, [H]", "bond_dissociation_enthalpy_kj_per_mol": 409.9}
{"bond": "N-H", "radicals_formed": "CC(=O)[N]c1ccnc(NC(C)=O)n1 + hydrogen atom, [H]", "bond_dissociation_enthalpy_kj_per_mol": 452.6}
{"bond": "C-H", "radicals_formed": "CC(=O)Nc1[c]cnc(NC(C)=O)n1 + hydrogen atom, [H]", "bond_dissociation_enthalpy_kj_per_mol": 487.2}
{"bond": "C-H", "radicals_formed": "CC(=O)Nc1c[c]nc(NC(C)=O)n1 + hydrogen atom, [H]", "bond_dissociation_enthalpy_kj_per_mol": 451.2}
{"bond": "N-H", "radicals_formed": "CC(=O)[N]c1nccc(NC(C)=O)n1 + hydrogen atom, [H]", "bond_dissociation_enthalpy_kj_per_mol": 445.3}
{"bond": "C-H", "radicals_formed": "[CH2]C(=O)Nc1nccc(NC(C)=O)n1 + hydrogen atom, [H]", "bond_dissociation_enthalpy_kj_per_mol": 409.7}

## CC(=O)Nc1ccnc(OC(C)=O)n1

{"bond": "C-C", "radicals_formed": "methyl radical, [CH3] + CC(=O)Oc1nccc(N[C]=O)n1", "bond_dissociation_enthalpy_kj_per_mol": 375.4}
{"bond": "C-N", "radicals_formed": "acetyl radical, C[C]=O + CC(=O)Oc1nccc([NH])n1", "bond_dissociation_enthalpy_kj_per_mol": 383.0}
{"bond": "C-N", "radicals_formed": "CC([NH])=O + CC(=O)Oc1n[c]ccn1", "bond_dissociation_enthalpy_kj_per_mol": 472.4}
{"bond": "C-O", "radicals_formed": "CC(=O)Nc1ccn[c]n1 + CC([O])=O", "bond_dissociation_enthalpy_kj_per_mol": 423.2}
{"bond": "C-O", "radicals_formed": "CC(=O)Nc1ccnc([O])n1 + acetyl radical, C[C]=O", "bond_dissociation_enthalpy_kj_per_mol": 360.4}
{"bond": "C-C", "radicals_formed": "CC(=O)Nc1ccnc(O[C]=O)n1 + methyl radical, [CH3]", "bond_dissociation_enthalpy_kj_per_mol": 388.9}
{"bond": "C-H", "radicals_formed": "[CH2]C(=O)Nc1ccnc(OC(C)=O)n1 + hydrogen atom, [H]", "bond_dissociation_enthalpy_kj_per_mol": 410.4}
{"bond": "N-H", "radicals_formed": "CC(=O)[N]c1ccnc(OC(C)=O)n1 + hydrogen atom, [H]", "bond_dissociation_enthalpy_kj_per_mol": 457.2}
{"bond": "C-H", "radicals_formed": "CC(=O)Nc1[c]cnc(OC(C)=O)n1 + hydrogen atom, [H]", "bond_dissociation_enthalpy_kj_per_mol": 486.1}
{"bond": "C-H", "radicals_formed": "CC(=O)Nc1c[c]nc(OC(C)=O)n1 + hydrogen atom, [H]", "bond_dissociation_enthalpy_kj_per_mol": 454.6}
{"bond": "C-H", "radicals_formed": "[CH2]C(=O)Oc1nccc(NC(C)=O)n1 + hydrogen atom, [H]", "bond_dissociation_enthalpy_kj_per_mol": 413.3}

## CC(=O)Nc1ccnc(S(C)(=O)=O)n1

{"bond": "C-C", "radicals_formed": "methyl radical, [CH3] + CS(=O)(=O)c1nccc(N[C]=O)n1", "bond_dissociation_enthalpy_kj_per_mol": 378.6}
{"bond": "C-N", "radicals_formed": "acetyl radical, C[C]=O + CS(=O)(=O)c1nccc([NH])n1", "bond_dissociation_enthalpy_kj_per_mol": 390.0}
{"bond": "C-N", "radicals_formed": "CC([NH])=O + CS(=O)(=O)c1n[c]ccn1", "bond_dissociation_enthalpy_kj_per_mol": 478.4}
{"bond": "C-S", "radicals_formed": "CC(=O)Nc1ccn[c]n1 + C[S](=O)=O", "bond_dissociation_enthalpy_kj_per_mol": 313.2}
{"bond": "C-S", "radicals_formed": "CC(=O)Nc1ccnc([S](=O)=O)n1 + methyl radical, [CH3]", "bond_dissociation_enthalpy_kj_per_mol": 311.9}
{"bond": "C-H", "radicals_formed": "[CH2]C(=O)Nc1ccnc(S(C)(=O)=O)n1 + hydrogen atom, [H]", "bond_dissociation_enthalpy_kj_per_mol": 410.6}
{"bond": "N-H", "radicals_formed": "CC(=O)[N]c1ccnc(S(C)(=O)=O)n1 + hydrogen atom, [H]", "bond_dissociation_enthalpy_kj_per_mol": 456.4}
{"bond": "C-H", "radicals_formed": "CC(=O)Nc1[c]cnc(S(C)(=O)=O)n1 + hydrogen atom, [H]", "bond_dissociation_enthalpy_kj_per_mol": 483.9}
{"bond": "C-H", "radicals_formed": "CC(=O)Nc1c[c]nc(S(C)(=O)=O)n1 + hydrogen atom, [H]", "bond_dissociation_enthalpy_kj_per_mol": 456.9}
{"bond": "C-H", "radicals_formed": "[CH2]S(=O)(=O)c1nccc(NC(C)=O)n1 + hydrogen atom, [H]", "bond_dissociation_enthalpy_kj_per_mol": 439.5}

## CC(=O)Nc1nccc(C(=O)O)n1

{"bond": "C-C", "radicals_formed": "methyl radical, [CH3] + O=[C]Nc1nccc(C(=O)O)n1", "bond_dissociation_enthalpy_kj_per_mol": 369.0}
{"bond": "C-N", "radicals_formed": "acetyl radical, C[C]=O + [NH]c1nccc(C(=O)O)n1", "bond_dissociation_enthalpy_kj_per_mol": 380.5}
{"bond": "C-N", "radicals_formed": "CC([NH])=O + O=C(O)c1ccn[c]n1", "bond_dissociation_enthalpy_kj_per_mol": 472.2}
{"bond": "C-C", "radicals_formed": "CC(=O)Nc1n[c]ccn1 + O=[C]O", "bond_dissociation_enthalpy_kj_per_mol": 415.7}
{"bond": "C-O", "radicals_formed": "CC(=O)Nc1nccc([C]=O)n1 + hydroxyl radical, [OH]", "bond_dissociation_enthalpy_kj_per_mol": 469.1}
{"bond": "C-H", "radicals_formed": "[CH2]C(=O)Nc1nccc(C(=O)O)n1 + hydrogen atom, [H]", "bond_dissociation_enthalpy_kj_per_mol": 410.2}
{"bond": "N-H", "radicals_formed": "CC(=O)[N]c1nccc(C(=O)O)n1 + hydrogen atom, [H]", "bond_dissociation_enthalpy_kj_per_mol": 445.6}
{"bond": "C-H", "radicals_formed": "CC(=O)Nc1n[c]cc(C(=O)O)n1 + hydrogen atom, [H]", "bond_dissociation_enthalpy_kj_per_mol": 451.6}
{"bond": "C-H", "radicals_formed": "CC(=O)Nc1nc[c]c(C(=O)O)n1 + hydrogen atom, [H]", "bond_dissociation_enthalpy_kj_per_mol": 495.7}
{"bond": "O-H", "radicals_formed": "CC(=O)Nc1nccc(C([O])=O)n1 + hydrogen atom, [H]", "bond_dissociation_enthalpy_kj_per_mol": 468.9}

## CC(=O)Nc1nccc(C(C)C)n1

{"bond": "C-C", "radicals_formed": "methyl radical, [CH3] + CC(C)c1ccnc(N[C]=O)n1", "bond_dissociation_enthalpy_kj_per_mol": 369.9}
{"bond": "C-N", "radicals_formed": "acetyl radical, C[C]=O + CC(C)c1ccnc([NH])n1", "bond_dissociation_enthalpy_kj_per_mol": 385.8}
{"bond": "C-N", "radicals_formed": "CC([NH])=O + CC(C)c1ccn[c]n1", "bond_dissociation_enthalpy_kj_per_mol": 471.5}
{"bond": "C-C", "radicals_formed": "CC(=O)Nc1n[c]ccn1 + isopropyl radical, C[CH]C", "bond_dissociation_enthalpy_kj_per_mol": 414.0}
{"bond": "C-H", "radicals_formed": "[CH2]C(=O)Nc1nccc(C(C)C)n1 + hydrogen atom, [H]", "bond_dissociation_enthalpy_kj_per_mol": 410.5}
{"bond": "N-H", "radicals_formed": "CC(=O)[N]c1nccc(C(C)C)n1 + hydrogen atom, [H]", "bond_dissociation_enthalpy_kj_per_mol": 447.4}
{"bond": "C-H", "radicals_formed": "CC(=O)Nc1n[c]cc(C(C)C)n1 + hydrogen atom, [H]", "bond_dissociation_enthalpy_kj_per_mol": 447.1}
{"bond": "C-H", "radicals_formed": "CC(=O)Nc1nc[c]c(C(C)C)n1 + hydrogen atom, [H]", "bond_dissociation_enthalpy_kj_per_mol": 483.6}
{"bond": "C-H", "radicals_formed": "C[C](C)c1ccnc(NC(C)=O)n1 + hydrogen atom, [H]", "bond_dissociation_enthalpy_kj_per_mol": 361.9}
{"bond": "C-H", "radicals_formed": "[CH2]C(C)c1ccnc(NC(C)=O)n1 + hydrogen atom, [H]", "bond_dissociation_enthalpy_kj_per_mol": 429.4}

## CC(=O)Nc1nccc(CN)n1

{"bond": "C-C", "radicals_formed": "methyl radical, [CH3] + NCc1ccnc(N[C]=O)n1", "bond_dissociation_enthalpy_kj_per_mol": 370.9}
{"bond": "C-N", "radicals_formed": "acetyl radical, C[C]=O + [NH]c1nccc(CN)n1", "bond_dissociation_enthalpy_kj_per_mol": 384.6}
{"bond": "C-N", "radicals_formed": "CC([NH])=O + NCc1ccn[c]n1", "bond_dissociation_enthalpy_kj_per_mol": 471.0}
{"bond": "C-C", "radicals_formed": "CC(=O)Nc1n[c]ccn1 + [CH2]N", "bond_dissociation_enthalpy_kj_per_mol": 388.6}
{"bond": "C-N", "radicals_formed": "[CH2]c1ccnc(NC(C)=O)n1 + amino radical, [NH2]", "bond_dissociation_enthalpy_kj_per_mol": 317.8}
{"bond": "C-H", "radicals_formed": "[CH2]C(=O)Nc1nccc(CN)n1 + hydrogen atom, [H]", "bond_dissociation_enthalpy_kj_per_mol": 409.9}
{"bond": "N-H", "radicals_formed": "CC(=O)[N]c1nccc(CN)n1 + hydrogen atom, [H]", "bond_dissociation_enthalpy_kj_per_mol": 445.8}
{"bond": "C-H", "radicals_formed": "CC(=O)Nc1n[c]cc(CN)n1 + hydrogen atom, [H]", "bond_dissociation_enthalpy_kj_per_mol": 447.8}
{"bond": "C-H", "radicals_formed": "CC(=O)Nc1nc[c]c(CN)n1 + hydrogen atom, [H]", "bond_dissociation_enthalpy_kj_per_mol": 484.9}
{"bond": "C-H", "radicals_formed": "CC(=O)Nc1nccc([CH]N)n1 + hydrogen atom, [H]", "bond_dissociation_enthalpy_kj_per_mol": 314.6}
{"bond": "N-H", "radicals_formed": "CC(=O)Nc1nccc(C[NH])n1 + hydrogen atom, [H]", "bond_dissociation_enthalpy_kj_per_mol": 417.5}